# Conformers (calculated, isolated molecules, atoms numbered as in the SMILES, hydrogens last, ±0.1 kcal/mol)

## C/C=C/OCC(N)=O

| conformer | shape | relative energy (kcal/mol) |
| --- | --- | --- |
| 1 | C2-C3-O4-C5 0°; C3-O4-C5-C6 -180°; O4-C5-C6-N7 0°; C5-C6-N7-H16 180° | 0.00 |
| 2 | C2-C3-O4-C5 -5°; C3-O4-C5-C6 76°; O4-C5-C6-N7 26°; C5-C6-N7-H16 -12° | 0.48 |
| 3 | C2-C3-O4-C5 162°; C3-O4-C5-C6 -82°; O4-C5-C6-N7 -6°; C5-C6-N7-H16 -179° | 1.74 |
| 4 | C2-C3-O4-C5 -171°; C3-O4-C5-C6 180°; O4-C5-C6-N7 0°; C5-C6-N7-H16 0° | 1.98 |
| 5 | C2-C3-O4-C5 -1°; C3-O4-C5-C6 73°; O4-C5-C6-N7 -160°; C5-C6-N7-H16 -168° | 4.91 |

## C/C=C\OCC1CC1

| conformer | shape | relative energy (kcal/mol) |
| --- | --- | --- |
| 1 | C2-C3-O4-C5 169°; C3-O4-C5-C6 177°; O4-C5-C6-C7 81° | 0.00 |
| 2 | C2-C3-O4-C5 -157°; C3-O4-C5-C6 76°; O4-C5-C6-C7 -160° | 0.00 |
| 3 | C2-C3-O4-C5 158°; C3-O4-C5-C6 -73°; O4-C5-C6-C7 -80° | 0.02 |
| 4 | C2-C3-O4-C5 -169°; C3-O4-C5-C6 -178°; O4-C5-C6-C7 152° | 0.06 |
| 5 | C2-C3-O4-C5 166°; C3-O4-C5-C6 -180°; O4-C5-C6-C7 35° | 0.50 |